Bond dissociation enthalpy by substituent, calculated (isolated molecules, 298.15 K, from a machine-learned potential, ±0.5 kcal/mol):

| substituent | molecule | product | bond dissociation enthalpy (kcal/mol) |
| --- | --- | --- | --- |
| 4-cyanophenyl | N#Cc1ccc(C(C=O)Cc2cccs2)cc1 | N#Cc1ccc([CH]C=O)cc1 + [CH2]c1cccs1 | 58.6 |
| 4-nitrophenyl | O=CC(Cc1cccs1)c1ccc([N+](=O)[O-])cc1 | O=C[CH]c1ccc([N+](=O)[O-])cc1 + [CH2]c1cccs1 | 58.9 |
| carbamoyl | NC(=O)C(C=O)Cc1cccs1 | NC(=O)[CH]C=O + [CH2]c1cccs1 | 64.8 |
| acetyl | CC(=O)C(C=O)Cc1cccs1 | CC(=O)[CH]C=O + [CH2]c1cccs1 | 64.8 |
| aminomethyl | NCC(C=O)Cc1cccs1 | NC[CH]C=O + [CH2]c1cccs1 | 67.1 |
| H | O=CCCc1cccs1 | [CH2]C=O + [CH2]c1cccs1 | 68.1 |